# Conformers, calculated (gas phase, atoms numbered as in the SMILES, hydrogens last, machine-learned potential, ±0.004 eV)

## CS(=O)(=O)c1cccc2ccc(N)cc12

| conformer | shape | ΔE (eV) |
| --- | --- | --- |
| 1 | C1-S2-C5-C6 -108°; C11-C12-N13-H24 -161° | 0.000 |
| 2 | C1-S2-C5-C6 106°; C11-C12-N13-H24 -30° | 0.019 |
| 3 | C1-S2-C5-C6 -1°; C11-C12-N13-H24 30° | 0.159 |

## C=C(C)[C@H](N)C(=O)NCCOC

| conformer | shape | ΔE (eV) |
| --- | --- | --- |
| 1 | C1-C2-C4-N5 18°; C2-C4-N5-H19 48°; C2-C4-C6-O7 -80°; C4-C6-N8-C9 179°; C6-N8-C9-C10 -99° | 0.000 |
| 2 | C1-C2-C4-N5 -109°; C2-C4-N5-H19 66°; C2-C4-C6-O7 -38°; C4-C6-N8-C9 172°; C6-N8-C9-C10 -87° | 0.044 |
| 3 | C1-C2-C4-N5 -111°; C2-C4-N5-H19 68°; C2-C4-C6-O7 -38°; C4-C6-N8-C9 172°; C6-N8-C9-C10 -95° | 0.044 |
| 4 | C1-C2-C4-N5 -120°; C2-C4-N5-H19 165°; C2-C4-C6-O7 -79°; C4-C6-N8-C9 171°; C6-N8-C9-C10 -101°; hydrogen bond N8-H···N5 2.14 Å | 0.078 |
| 5 | C1-C2-C4-N5 8°; C2-C4-N5-H19 174°; C2-C4-C6-O7 -146°; C4-C6-N8-C9 164°; C6-N8-C9-C10 -79° | 0.107 |

## C=CO[C@H](/C=C/C(=C)C)[C@H]1CO1

| conformer | shape | ΔE (eV) |
| --- | --- | --- |
| 1 | C1-C2-O3-C4 7°; C2-O3-C4-C5 -82°; O3-C4-C5-C6 -4°; C5-C6-C7-C8 180°; O3-C4-C10-C11 92° | 0.000 |
| 2 | C1-C2-O3-C4 -7°; C2-O3-C4-C5 -160°; O3-C4-C5-C6 -4°; C5-C6-C7-C8 179°; O3-C4-C10-C11 -169° | 0.026 |
| 3 | C1-C2-O3-C4 -7°; C2-O3-C4-C5 -156°; O3-C4-C5-C6 124°; C5-C6-C7-C8 -179°; O3-C4-C10-C11 -5° | 0.033 |
| 4 | C1-C2-O3-C4 177°; C2-O3-C4-C5 -169°; O3-C4-C5-C6 -6°; C5-C6-C7-C8 180°; O3-C4-C10-C11 -153° | 0.036 |
| 5 | C1-C2-O3-C4 6°; C2-O3-C4-C5 -80°; O3-C4-C5-C6 -11°; C5-C6-C7-C8 -180°; O3-C4-C10-C11 -20° | 0.068 |

## C=CO[C@H](/C=C/C(=C)C)[C@@H]1CO1

| conformer | shape | ΔE (eV) |
| --- | --- | --- |
| 1 | C1-C2-O3-C4 6°; C2-O3-C4-C5 -81°; O3-C4-C5-C6 -6°; C5-C6-C7-C8 180°; O3-C4-C10-C11 -97° | 0.000 |
| 2 | C1-C2-O3-C4 3°; C2-O3-C4-C5 -79°; O3-C4-C5-C6 135°; C5-C6-C7-C8 180°; O3-C4-C10-C11 19° | 0.020 |
| 3 | C1-C2-O3-C4 0°; C2-O3-C4-C5 -156°; O3-C4-C5-C6 4°; C5-C6-C7-C8 -180°; O3-C4-C10-C11 -110° | 0.047 |
| 4 | C1-C2-O3-C4 -179°; C2-O3-C4-C5 -157°; O3-C4-C5-C6 129°; C5-C6-C7-C8 179°; O3-C4-C10-C11 21° | 0.051 |
| 5 | C1-C2-O3-C4 -176°; C2-O3-C4-C5 -156°; O3-C4-C5-C6 0°; C5-C6-C7-C8 180°; O3-C4-C10-C11 19° | 0.051 |

## C=CO[C@H](/C=C\C(=C)C)[C@@H]1CO1

| conformer | shape | ΔE (eV) |
| --- | --- | --- |
| 1 | C1-C2-O3-C4 -2°; C2-O3-C4-C5 -158°; O3-C4-C5-C6 146°; C5-C6-C7-C8 173°; O3-C4-C10-C11 155° | 0.000 |
| 2 | C1-C2-O3-C4 1°; C2-O3-C4-C5 -72°; O3-C4-C5-C6 157°; C5-C6-C7-C8 -66°; O3-C4-C10-C11 -97° | 0.000 |
| 3 | C1-C2-O3-C4 -173°; C2-O3-C4-C5 -67°; O3-C4-C5-C6 140°; C5-C6-C7-C8 -179°; O3-C4-C10-C11 -91° | 0.004 |
| 4 | C1-C2-O3-C4 -177°; C2-O3-C4-C5 -157°; O3-C4-C5-C6 97°; C5-C6-C7-C8 -46°; O3-C4-C10-C11 19° | 0.006 |
| 5 | C1-C2-O3-C4 -177°; C2-O3-C4-C5 -158°; O3-C4-C5-C6 151°; C5-C6-C7-C8 175°; O3-C4-C10-C11 19° | 0.011 |

## CC(C)[C@]12CCN[C@H]1CCNC2

| conformer | shape | ΔE (eV) |
| --- | --- | --- |
| 1 | C1-C2-C4-C5 -49°; C2 on C4 axial; C5 on C4 equatorial; N7 on C8 axial | 0.000 |
| 2 | C1-C2-C4-C5 158°; C2 on C4 equatorial; C5 on C4 axial; N7 on C8 equatorial | 0.040 |
| 3 | C1-C2-C4-C5 166°; C2 on C4 axial; C5 on C4 equatorial; N7 on C8 axial | 0.067 |
| 4 | C1-C2-C4-C5 -71°; C2 on C4 equatorial; C5 on C4 axial; N7 on C8 equatorial | 0.088 |
| 5 | C1-C2-C4-C5 162°; C2 on C4 equatorial; C5 on C4 axial; N7 on C8 equatorial | 0.094 |